## Calculated geometry and vibrations (gas phase, Å, at the energy minimum)

### C[S@@](=O)[C@@H]1C(=O)N[C@@H]1CCO, C6H11NO3S

Vibrational wavenumbers, cm⁻¹: 56, 69, 89, 126, 150, 154, 210, 227, 250, 300, 319, 362, 409, 450, 468, 516, 536, 645, 697, 734, 778, 861, 883, 945, 959, 967, 990, 1017, 1059, 1102, 1112, 1118, 1142, 1186, 1203, 1238, 1258, 1307, 1338, 1352, 1388, 1395, 1422, 1435, 1459, 1474, 1484, 1518, 1849, 3031, 3034, 3042, 3044, 3089, 3105, 3108, 3151, 3164, 3628, 3834
Zero-point energy: 110.4 kcal/mol
Entropy at 298.15 K (vibrations below 60 cm^-1 counted as 60): 454.4 J/(mol K)
Rotational constants (GHz): 1.629, 0.667, 0.547

22
C6H11NO3S
H -2.64 0.85 2.70
H -3.20 0.83 0.99
C -0.96 1.43 -0.43
C -2.88 0.23 1.84
H 1.64 -1.04 -2.82
H 0.55 1.31 -1.99
C -0.46 0.74 0.87
N 0.22 1.15 -1.05
H -0.37 1.40 1.73
O -1.77 -1.46 0.14
H 3.33 -0.39 -0.67
H 1.57 -1.41 0.79
O 2.25 -0.45 -2.37
C 1.31 -0.95 -0.17
S -1.42 -0.71 1.37
C 2.52 -1.00 -1.08
H 1.69 1.06 0.49
H 2.88 -2.02 -1.17
H 0.49 -1.53 -0.59
O -1.97 1.99 -0.76
C 0.85 0.47 0.08
H -3.63 -0.51 2.11

### C[S@@](=O)[C@@H]1C(=O)N[C@@H]1CCl, C5H8ClNO2S

Vibrational wavenumbers, cm⁻¹: 62, 83, 93, 114, 148, 194, 221, 235, 319, 372, 384, 438, 469, 522, 633, 696, 744, 751, 795, 869, 936, 958, 985, 1000, 1025, 1113, 1127, 1142, 1195, 1200, 1232, 1276, 1317, 1339, 1390, 1416, 1458, 1473, 1492, 1856, 3045, 3070, 3095, 3106, 3152, 3165, 3180, 3625
Zero-point energy: 83.7 kcal/mol
Entropy at 298.15 K (vibrations below 60 cm^-1 counted as 60): 435.2 J/(mol K)
Rotational constants (GHz): 1.708, 0.639, 0.519

18
C5H8ClNO2S
H -0.33 -2.18 0.46
H 1.43 -0.92 -1.70
O -1.65 1.55 -1.12
H -1.22 -1.00 -2.36
S 0.32 0.43 1.54
C -0.83 0.68 -1.05
H 0.69 2.78 1.42
H -0.38 2.30 2.76
O -0.89 -0.38 1.84
Cl 0.39 -3.54 -1.33
H -1.02 2.34 1.08
C 0.53 -2.16 -0.20
H 1.28 1.19 -0.50
C 0.49 0.48 -0.26
C -0.15 2.15 1.71
C 0.58 -0.89 -1.00
H 1.44 -2.31 0.37
N -0.67 -0.53 -1.66

### C[S@@](=O)[C@@H]1C(=O)N[C@H]1Cl, C4H6ClNO2S

Vibrational wavenumbers, cm⁻¹: 66, 80, 126, 159, 207, 220, 294, 338, 366, 388, 447, 531, 604, 693, 708, 804, 840, 933, 960, 991, 1013, 1051, 1116, 1152, 1158, 1207, 1285, 1308, 1340, 1393, 1456, 1472, 1870, 3046, 3132, 3138, 3151, 3167, 3626
Zero-point energy: 65.5 kcal/mol
Entropy at 298.15 K (vibrations below 60 cm^-1 counted as 60): 407.9 J/(mol K)
Rotational constants (GHz): 1.866, 0.849, 0.702

15
C4H6ClNO2S
C 1.12 -1.34 -0.51
S -1.30 -0.00 -0.85
Cl 1.51 -2.98 0.06
H -1.21 1.86 0.64
H 2.96 -0.10 -0.28
C -0.02 -0.63 0.26
H -0.46 -1.21 1.07
N 2.01 -0.31 -0.04
H -2.77 1.71 -0.23
H 1.00 -1.39 -1.59
C -1.99 1.18 0.31
O -0.57 0.76 -1.90
C 1.06 0.40 0.65
H -2.42 0.63 1.15
O 1.09 1.43 1.27

### C[S@@](=O)[C@H]1C(=O)N[C@H]1Cl, C4H6ClNO2S

Vibrational wavenumbers, cm⁻¹: 60, 80, 118, 157, 225, 247, 275, 326, 382, 406, 434, 528, 620, 674, 707, 786, 872, 934, 963, 986, 1010, 1040, 1121, 1150, 1178, 1212, 1295, 1313, 1339, 1384, 1458, 1473, 1865, 3040, 3102, 3146, 3149, 3159, 3622
Zero-point energy: 65.5 kcal/mol
Entropy at 298.15 K (vibrations below 60 cm^-1 counted as 60): 407.8 J/(mol K)
Rotational constants (GHz): 1.451, 1.192, 0.718

15
C4H6ClNO2S
O 0.01 1.37 2.21
H 1.16 1.70 -1.14
H -0.15 2.59 -0.28
H -0.18 -2.96 -1.09
O 0.49 -0.41 -2.23
Cl 0.24 -2.19 1.92
S 0.74 0.82 1.04
C 0.83 2.13 -0.19
H -1.78 -1.82 0.83
C 0.01 -0.79 -1.20
H -1.37 0.48 0.00
N -0.32 -2.03 -0.73
H 1.55 2.85 0.19
C -0.48 -0.14 0.10
C -0.76 -1.59 0.57

### C[S@@](=O)[C@H]1C(=O)N[C@H]1[N+](=O)[O-], C4H6N2O4S

Vibrational wavenumbers, cm⁻¹: 36, 45, 73, 107, 155, 211, 236, 273, 297, 342, 382, 419, 477, 521, 602, 670, 698, 730, 801, 827, 917, 948, 965, 993, 1023, 1079, 1125, 1149, 1173, 1213, 1301, 1342, 1344, 1380, 1394, 1455, 1472, 1632, 1880, 3044, 3105, 3153, 3163, 3163, 3618
Zero-point energy: 72.8 kcal/mol
Entropy at 298.15 K (vibrations below 60 cm^-1 counted as 60): 438.4 J/(mol K)
Rotational constants (GHz): 1.228, 1.020, 0.654

17
C4H6N2O4S
O -1.88 0.84 -1.62
H -2.48 -1.45 -0.19
H 2.42 0.22 1.77
O 1.15 2.59 -1.18
C 0.59 -0.77 1.16
C -0.35 0.21 0.43
N 1.46 0.25 1.45
O 2.42 0.84 -0.98
O 0.57 -1.94 1.42
H -1.27 0.46 0.96
C -1.66 -1.68 -0.87
C 0.79 1.24 0.66
N 1.53 1.59 -0.61
S -0.84 -0.14 -1.29
H -2.05 -2.07 -1.81
H -0.95 -2.37 -0.42
H 0.55 2.18 1.13

### C[S@@](=O)[C@H]1C(=O)N[C@H]1c1ccc(Cl)cc1, C10H10ClNO2S

Vibrational wavenumbers, cm⁻¹: 19, 40, 44, 78, 113, 148, 177, 210, 227, 266, 278, 309, 331, 358, 398, 416, 444, 478, 508, 547, 627, 640, 671, 703, 728, 766, 794, 837, 843, 886, 936, 964, 966, 982, 988, 1002, 1026, 1036, 1110, 1121, 1126, 1142, 1188, 1197, 1205, 1235, 1288, 1308, 1325, 1338, 1379, 1389, 1441, 1458, 1473, 1532, 1623, 1649, 1850, 3039, 3071, 3100, 3147, 3159, 3185, 3193, 3214, 3216, 3618
Zero-point energy: 115.9 kcal/mol
Entropy at 298.15 K (vibrations below 60 cm^-1 counted as 60): 503.8 J/(mol K)
Rotational constants (GHz): 0.966, 0.270, 0.240

25
C10H10ClNO2S
H 1.80 -1.61 1.09
H -0.96 0.43 2.45
H -0.66 -1.76 1.45
C 2.61 -1.53 -0.89
C -0.78 -0.98 0.70
C -2.42 0.34 0.77
C -1.00 0.42 1.36
N -2.16 -0.87 0.21
H -2.75 -1.52 -0.28
H 0.85 -0.78 -3.69
Cl 3.59 -1.41 -3.40
C 1.04 -0.96 -2.64
C 0.03 -0.87 -1.70
O 1.34 1.61 1.46
H -0.42 3.99 1.29
C 0.29 -1.11 -0.35
S 0.05 1.75 0.75
H 3.61 -1.78 -0.58
H -1.92 3.00 1.23
H -0.97 -0.60 -2.01
C 1.58 -1.44 0.04
C -0.88 3.04 1.57
C 2.32 -1.29 -2.23
O -3.39 1.05 0.78
H -0.80 2.89 2.64